Calculated reaction thermochemistry (gas phase, 298.15 K, ±0.4 to 0.9 kcal/mol)

{"reaction": "C=C(C)[SiH2]C + hydrogen bromide (Br) → C[SiH2]C(C)CBr", "type": "addition of hydrogen bromide to the C=C bond", "reaction_enthalpy_kcal_per_mol": -15.4, "delta_g_kcal_per_mol": -4.6}
{"reaction": "C=C(C)[SiH2]C + methane (C) → C=C[SiH2]C + ethane (CC)", "type": "exchange of groups with methane", "reaction_enthalpy_kcal_per_mol": 5.0, "delta_g_kcal_per_mol": 4.3}
{"reaction": "C1CC2COCNC2N1 + chlorine (ClCl) → ClC1CC2COCNC2N1 + hydrogen chloride (Cl)", "type": "chlorination of a saturated carbon", "reaction_enthalpy_kcal_per_mol": -36.2, "delta_g_kcal_per_mol": -35.7}
{"reaction": "C1CC2COCNC2N1 + chlorine (ClCl) → ClC1CNC2NCOCC12 + hydrogen chloride (Cl)", "type": "chlorination of a saturated carbon", "reaction_enthalpy_kcal_per_mol": -28.3, "delta_g_kcal_per_mol": -27.8}
{"reaction": "COC(=O)c1ccc2ccc(O)cc2n1 + methane (C) → methyl formate (COC=O) + Cc1ccc2ccc(O)cc2n1", "type": "exchange of groups with methane", "reaction_enthalpy_kcal_per_mol": 5.4, "delta_g_kcal_per_mol": 2.5}
{"reaction": "COC(=O)c1ccc2ccc(O)cc2n1 + chlorine (ClCl) → COC(=O)c1ccc2ccc(O)c(Cl)c2n1 + hydrogen chloride (Cl)", "type": "chlorination of the aromatic ring", "reaction_enthalpy_kcal_per_mol": -29.1, "delta_g_kcal_per_mol": -28.3}
{"reaction": "Nc1ccc(N)[nH]1 + chlorine (ClCl) → Nc1cc(Cl)c(N)[nH]1 + hydrogen chloride (Cl)", "type": "chlorination of the aromatic ring", "reaction_enthalpy_kcal_per_mol": -28.8, "delta_g_kcal_per_mol": -28.8}
{"reaction": "Nc1ccc(N)[nH]1 + nitric acid (O[N+](=O)[O-]) → Nc1cc([N+](=O)[O-])c(N)[nH]1 + water (O)", "type": "nitration of the aromatic ring with nitric acid", "reaction_enthalpy_kcal_per_mol": -36.8, "delta_g_kcal_per_mol": -34.7}